# Calculated bonds broken and formed (isolated molecules, 298.15 K, bond dissociation enthalpies in kJ/mol, ±2 kJ/mol)

CC1(OC(F)(F)F)OCCO1 + Br → CC1(Br)OCCO1 + OC(F)(F)F: ΔH -2.4 kJ/mol
  broken: C-O in CC1(OC(F)(F)F)OCCO1 429.7, Br-H in Br 364.7
  formed: C-Br in CC1(Br)OCCO1 296.7, O-H in OC(F)(F)F 500.1